Vibrations, calculated (isolated molecules, harmonic):

**N#Cc1ccc([C@@H](COc2cccc3c2CCC3)c2nnco2)s1, C18H15N3O2S**

Vibrational wavenumbers, cm⁻¹: 10, 19, 22, 33, 44, 53, 74, 105, 119, 143, 146, 166, 209, 218, 240, 241, 269, 280, 319, 340, 436, 475, 488, 501, 509, 515, 536, 557, 566, 598, 609, 624, 637, 657, 695, 719, 722, 735, 770, 779, 816, 825, 856, 862, 872, 882, 898, 908, 928, 963, 972, 977, 990, 996, 1021, 1023, 1061, 1063, 1089, 1107, 1127, 1133, 1155, 1174, 1182, 1199, 1203, 1208, 1212, 1226, 1242, 1261, 1272, 1280, 1300, 1311, 1319, 1332, 1347, 1362, 1370, 1400, 1425, 1486, 1488, 1500, 1502, 1510, 1515, 1526, 1560, 1580, 1618, 1638, 1659, 2275, 3025, 3029, 3030, 3055, 3064, 3086, 3091, 3095, 3115, 3183, 3198, 3214, 3219, 3236, 3300
Zero-point energy: 187.4 kcal/mol
Entropy at 298.15 K (vibrations below 60 cm^-1 counted as 60): 628.0 J/(mol K)
Rotational constants (GHz): 0.294, 0.143, 0.110

**CC(=O)N[C@@H]1[C@@H](Br)[C@@H]2S[C@H]3CC[C@H]3[C@@H]12, C10H14BrNOS**

Vibrational wavenumbers, cm⁻¹: 46, 56, 66, 69, 75, 111, 122, 188, 213, 277, 288, 325, 360, 410, 431, 457, 500, 523, 561, 625, 651, 693, 731, 755, 793, 819, 856, 876, 912, 943, 969, 980, 1005, 1009, 1036, 1047, 1060, 1083, 1090, 1128, 1151, 1164, 1200, 1208, 1217, 1222, 1240, 1245, 1252, 1272, 1276, 1289, 1296, 1349, 1358, 1397, 1404, 1456, 1478, 1480, 1496, 1500, 1556, 1753, 3034, 3054, 3059, 3069, 3077, 3094, 3098, 3114, 3117, 3130, 3134, 3164, 3168, 3656
Zero-point energy: 143.5 kcal/mol
Entropy at 298.15 K (vibrations below 60 cm^-1 counted as 60): 509.2 J/(mol K)
Rotational constants (GHz): 0.527, 0.358, 0.256

**CC(=O)N[C@@H]1[C@@H](Br)[C@H]2S[C@@H]3CC[C@@H]3[C@@H]12, C10H14BrNOS**

Vibrational wavenumbers, cm⁻¹: 41, 44, 61, 75, 87, 102, 139, 177, 192, 260, 298, 320, 349, 428, 438, 461, 504, 597, 621, 628, 666, 681, 705, 757, 785, 828, 881, 886, 907, 954, 964, 985, 1001, 1012, 1024, 1037, 1060, 1071, 1081, 1109, 1165, 1180, 1185, 1192, 1210, 1233, 1245, 1254, 1258, 1269, 1273, 1282, 1293, 1304, 1321, 1353, 1405, 1434, 1478, 1479, 1496, 1498, 1555, 1747, 3056, 3061, 3064, 3070, 3082, 3097, 3120, 3127, 3128, 3133, 3138, 3155, 3163, 3660
Zero-point energy: 143.5 kcal/mol
Entropy at 298.15 K (vibrations below 60 cm^-1 counted as 60): 507.6 J/(mol K)
Rotational constants (GHz): 0.538, 0.395, 0.250

**c1cnc2c(SCc3ncsn3)cccc2c1, C12H9N3S2**

Vibrational wavenumbers, cm⁻¹: 16, 30, 40, 90, 124, 158, 175, 218, 253, 338, 355, 388, 426, 440, 473, 509, 535, 548, 560, 608, 645, 666, 679, 732, 767, 780, 804, 820, 825, 839, 850, 852, 874, 906, 930, 969, 982, 989, 1000, 1005, 1046, 1081, 1148, 1155, 1167, 1225, 1237, 1248, 1261, 1269, 1334, 1347, 1397, 1409, 1417, 1454, 1461, 1492, 1520, 1532, 1604, 1638, 1655, 3088, 3162, 3164, 3178, 3180, 3192, 3206, 3209, 3230
Zero-point energy: 118.5 kcal/mol
Entropy at 298.15 K (vibrations below 60 cm^-1 counted as 60): 490.5 J/(mol K)
Rotational constants (GHz): 0.600, 0.318, 0.304

**CCCC(=O)c1cccc(C(=O)N[C@@]2(N)NCC[C@@H]2CC)c1, C17H25N3O2**

Vibrational wavenumbers, cm⁻¹: 9, 21, 34, 39, 62, 66, 77, 101, 111, 121, 144, 152, 177, 190, 216, 241, 246, 251, 282, 296, 314, 336, 355, 367, 374, 404, 424, 431, 452, 491, 507, 512, 555, 594, 641, 654, 671, 698, 724, 747, 756, 772, 776, 819, 829, 836, 852, 888, 897, 913, 929, 942, 948, 956, 960, 981, 1013, 1016, 1027, 1046, 1051, 1067, 1068, 1073, 1109, 1112, 1113, 1127, 1138, 1148, 1163, 1186, 1198, 1229, 1234, 1257, 1260, 1280, 1290, 1315, 1323, 1331, 1332, 1339, 1347, 1349, 1356, 1402, 1408, 1410, 1418, 1420, 1458, 1462, 1464, 1492, 1496, 1498, 1503, 1510, 1513, 1514, 1516, 1538, 1540, 1631, 1647, 1666, 1705, 1742, 3019, 3033, 3035, 3037, 3044, 3055, 3060, 3066, 3087, 3089, 3090, 3097, 3113, 3114, 3116, 3119, 3126, 3190, 3191, 3206, 3215, 3483, 3563, 3568, 3644
Zero-point energy: 255.0 kcal/mol
Entropy at 298.15 K (vibrations below 60 cm^-1 counted as 60): 657.4 J/(mol K)
Rotational constants (GHz): 0.604, 0.111, 0.100

**CCCC(=O)c1cccc(C(=O)N[C@@]2(N)NCC[C@H]2CC)c1, C17H25N3O2**

Vibrational wavenumbers, cm⁻¹: 14, 19, 30, 48, 61, 62, 82, 94, 107, 133, 155, 179, 185, 191, 219, 222, 253, 265, 295, 316, 338, 346, 360, 371, 381, 406, 428, 446, 458, 483, 507, 524, 560, 576, 641, 655, 683, 693, 717, 740, 769, 774, 780, 824, 834, 846, 858, 881, 903, 917, 918, 944, 949, 958, 963, 993, 1011, 1014, 1016, 1024, 1032, 1074, 1078, 1091, 1096, 1099, 1112, 1120, 1139, 1153, 1169, 1188, 1212, 1226, 1231, 1254, 1278, 1285, 1289, 1302, 1307, 1318, 1335, 1346, 1358, 1360, 1364, 1381, 1387, 1401, 1418, 1426, 1449, 1458, 1490, 1491, 1498, 1500, 1507, 1510, 1511, 1512, 1516, 1535, 1547, 1630, 1645, 1651, 1714, 1736, 3035, 3038, 3041, 3043, 3044, 3048, 3055, 3079, 3083, 3090, 3097, 3112, 3112, 3115, 3119, 3122, 3123, 3190, 3191, 3206, 3215, 3469, 3559, 3562, 3657
Zero-point energy: 255.3 kcal/mol
Entropy at 298.15 K (vibrations below 60 cm^-1 counted as 60): 652.5 J/(mol K)
Rotational constants (GHz): 0.498, 0.132, 0.123